**Bonds broken and formed, calculated (isolated molecules, 298.15 K, bond dissociation enthalpies in kJ/mol, ±2 kJ/mol)**

CSN1CCOC(NC(C)=O)C1 + CCl (chloromethane) → CNC(C)=O (N-methylacetamide) + CSN1CCOC(Cl)C1
Broken: N-C in CSN1CCOC(NC(C)=O)C1 407.9, C-Cl in CCl (chloromethane) 349.7
Formed: N-C in CNC(C)=O (N-methylacetamide) 394.4, C-Cl in CSN1CCOC(Cl)C1 350.9
ΔH = 757.6 - 745.3 = 12.3 kJ/mol

CSN1CCOC(S(C)(=O)=O)C1 + CCl (chloromethane) → CS(C)(=O)=O (dimethyl sulfone) + CSN1CCOC(Cl)C1
Broken: S-C in CSN1CCOC(S(C)(=O)=O)C1 282.7, C-Cl in CCl (chloromethane) 349.7
Formed: S-C in CS(C)(=O)=O (dimethyl sulfone) 302.3, C-Cl in CSN1CCOC(Cl)C1 350.9
ΔH = 632.4 - 653.2 = -20.8 kJ/mol

CSN1CCOCC1 + CCl (chloromethane) → CSN1CCOC(C)C1 + Cl (hydrogen chloride)
Broken: C-H in CSN1CCOCC1 407.6, C-Cl in CCl (chloromethane) 349.7
Formed: C-C in CSN1CCOC(C)C1 377.5, H-Cl in Cl (hydrogen chloride) 431.1
ΔH = 757.3 - 808.6 = -51.3 kJ/mol

ClC1CN(Br)CCO1 + C (methane) → CBr (bromomethane) + ClC1CNCCO1
Broken: Br-N in ClC1CN(Br)CCO1 193.6, C-H in C (methane) 438.0
Formed: Br-C in CBr (bromomethane) 293.5, N-H in ClC1CNCCO1 405.7
ΔH = 631.6 - 699.2 = -67.6 kJ/mol